Bond dissociation enthalpy by substituent (calculated, gas phase, 298.15 K, ±2 kJ/mol)

substituent: molecule | product | bond dissociation enthalpy (kJ/mol)
dimethylamino: CN(C)C(OC(F)(F)F)c1ccccc1 | CN(C)C(OC(F)(F)F)c1c[c]ccc1 + [H] | 472
carbamoyl: NC(=O)C(OC(F)(F)F)c1ccccc1 | NC(=O)C(OC(F)(F)F)c1c[c]ccc1 + [H] | 472
acetyl: CC(=O)C(OC(F)(F)F)c1ccccc1 | CC(=O)C(OC(F)(F)F)c1c[c]ccc1 + [H] | 472
formyl: O=CC(OC(F)(F)F)c1ccccc1 | O=CC(OC(F)(F)F)c1c[c]ccc1 + [H] | 473
H: FC(F)(F)OCc1ccccc1 | FC(F)(F)OCc1c[c]ccc1 + [H] | 473
cyano: N#CC(OC(F)(F)F)c1ccccc1 | N#CC(OC(F)(F)F)c1c[c]ccc1 + [H] | 474

2-oxopropyl: C=CCOC(C=C)CC(C)=O | [CH]=CCOC(C=C)CC(C)=O + [H] | 463
trifluoromethyl: C=CCOC(C=C)C(F)(F)F | [CH]=CCOC(C=C)C(F)(F)F + [H] | 464
4-methoxyphenyl: C=CCOC(C=C)c1ccc(OC)cc1 | [CH]=CCOC(C=C)c1ccc(OC)cc1 + [H] | 465
aminomethyl: C=CCOC(C=C)CN | [CH]=CCOC(C=C)CN + [H] | 465
propynyl: C=CCOC(C#CC)C=C | [CH]=CCOC(C#CC)C=C + [H] | 465
ethynyl: C#CC(C=C)OCC=C | [CH]=CCOC(C#C)C=C + [H] | 465
methoxycarbonyl: C=CCOC(C=C)C(=O)OC | [CH]=CCOC(C=C)C(=O)OC + [H] | 465
4-pyridyl: C=CCOC(C=C)c1ccncc1 | [CH]=CCOC(C=C)c1ccncc1 + [H] | 465
H: C=CCOCC=C | [CH]=CCOCC=C + [H] | 465
difluoromethyl: C=CCOC(C=C)C(F)F | [CH]=CCOC(C=C)C(F)F + [H] | 466
silyl: C=CCOC([SiH3])C=C | [CH]=CCOC([SiH3])C=C + [H] | 466
4-aminophenyl: C=CCOC(C=C)c1ccc(N)cc1 | [CH]=CCOC(C=C)c1ccc(N)cc1 + [H] | 466
trimethylsilyl: C=CCOC(C=C)[Si](C)(C)C | [CH]=CCOC(C=C)[Si](C)(C)C + [H] | 466
benzyl: C=CCOC(C=C)Cc1ccccc1 | [CH]=CCOC(C=C)Cc1ccccc1 + [H] | 466
carboxymethyl: C=CCOC(C=C)CC(=O)O | [CH]=CCOC(C=C)CC(=O)O + [H] | 466
2-furyl: C=CCOC(C=C)c1ccco1 | [CH]=CCOC(C=C)c1ccco1 + [H] | 466
amino: C=CCOC(N)C=C | [CH]=CCOC(N)C=C + [H] | 466
dimethylamino: C=CCOC(C=C)N(C)C | [CH]=CCOC(C=C)N(C)C + [H] | 466
4-chlorophenyl: C=CCOC(C=C)c1ccc(Cl)cc1 | [CH]=CCOC(C=C)c1ccc(Cl)cc1 + [H] | 466
4-fluorophenyl: C=CCOC(C=C)c1ccc(F)cc1 | [CH]=CCOC(C=C)c1ccc(F)cc1 + [H] | 466
chloromethyl: C=CCOC(C=C)CCl | [CH]=CCOC(C=C)CCl + [H] | 467
isopropenyl: C=CCOC(C=C)C(=C)C | [CH]=CCOC(C=C)C(=C)C + [H] | 467
4-cyanophenyl: C=CCOC(C=C)c1ccc(C#N)cc1 | [CH]=CCOC(C=C)c1ccc(C#N)cc1 + [H] | 467
4-nitrophenyl: C=CCOC(C=C)c1ccc([N+](=O)[O-])cc1 | [CH]=CCOC(C=C)c1ccc([N+](=O)[O-])cc1 + [H] | 467
2-thienyl: C=CCOC(C=C)c1cccs1 | [CH]=CCOC(C=C)c1cccs1 + [H] | 467
carboxy: C=CCOC(C=C)C(=O)O | [CH]=CCOC(C=C)C(=O)O + [H] | 467
fluoromethyl: C=CCOC(C=C)CF | [CH]=CCOC(C=C)CF + [H] | 467
phenoxy: C=CCOC(C=C)Oc1ccccc1 | [CH]=CCOC(C=C)Oc1ccccc1 + [H] | 467
dihydroxyboryl: C=CCOC(C=C)B(O)O | [CH]=CCOC(C=C)B(O)O + [H] | 467
methoxymethyl: C=CCOC(C=C)COC | [CH]=CCOC(C=C)COC + [H] | 468
carbamoyl: C=CCOC(C=C)C(N)=O | [CH]=CCOC(C=C)C(N)=O + [H] | 468
ethyl: C=CCOC(C=C)CC | [CH]=CCOC(C=C)CC + [H] | 468
vinyl: C=CCOC(C=C)C=C | [CH]=CCOC(C=C)C=C + [H] | 468
dimethylphosphino: C=CCOC(C=C)P(C)C | [CH]=CCOC(C=C)P(C)C + [H] | 468
trifluoromethoxy: C=CCOC(C=C)OC(F)(F)F | [CH]=CCOC(C=C)OC(F)(F)F + [H] | 469
methoxy: C=CCOC(C=C)OC | [CH]=CCOC(C=C)OC + [H] | 469
mercapto: C=CCOC(S)C=C | [CH]=CCOC(S)C=C + [H] | 469
nitro: C=CCOC(C=C)[N+](=O)[O-] | [CH]=CCOC(C=C)[N+](=O)[O-] + [H] | 469
methylthio: C=CCOC(C=C)SC | [CH]=CCOC(C=C)SC + [H] | 470
cyano: C=CCOC(C#N)C=C | [CH]=CCOC(C#N)C=C + [H] | 470

vinyl: C=CCCCCC[N+](=O)[O-] | [CH2]C=C + [CH2]CCC[N+](=O)[O-] | 313
phenyl: O=[N+]([O-])CCCCCc1ccccc1 | [CH2]CCC[N+](=O)[O-] + [CH2]c1ccccc1 | 325
ethynyl: C#CCCCCC[N+](=O)[O-] | C#C[CH2] + [CH2]CCC[N+](=O)[O-] | 329
dimethylamino: CN(C)CCCCC[N+](=O)[O-] | [CH2]N(C)C + [CH2]CCC[N+](=O)[O-] | 340
methylthio: CSCCCCC[N+](=O)[O-] | [CH2]SC + [CH2]CCC[N+](=O)[O-] | 342
amino: NCCCCC[N+](=O)[O-] | [CH2]N + [CH2]CCC[N+](=O)[O-] | 343
formyl: O=CCCCCC[N+](=O)[O-] | [CH2]C=O + [CH2]CCC[N+](=O)[O-] | 347
mercapto: O=[N+]([O-])CCCCCS | [CH2]CCC[N+](=O)[O-] + [CH2]S | 348
cyano: N#CCCCCC[N+](=O)[O-] | [CH2]C#N + [CH2]CCC[N+](=O)[O-] | 348
acetyl: CC(=O)CCCCC[N+](=O)[O-] | [CH2]C(C)=O + [CH2]CCC[N+](=O)[O-] | 354
cyclopropyl: O=[N+]([O-])CCCCCC1CC1 | [CH2]CCC[N+](=O)[O-] + [CH2]C1CC1 | 361
carboxy: O=C(O)CCCCC[N+](=O)[O-] | [CH2]C(=O)O + [CH2]CCC[N+](=O)[O-] | 362
methoxycarbonyl: COC(=O)CCCCC[N+](=O)[O-] | [CH2]C(=O)OC + [CH2]CCC[N+](=O)[O-] | 362
hydroxy: O=[N+]([O-])CCCCCO | [CH2]CCC[N+](=O)[O-] + [CH2]O | 362
methoxy: COCCCCC[N+](=O)[O-] | [CH2]OC + [CH2]CCC[N+](=O)[O-] | 364
carbamoyl: NC(=O)CCCCC[N+](=O)[O-] | [CH2]C(N)=O + [CH2]CCC[N+](=O)[O-] | 364
chloro: O=[N+]([O-])CCCCCCl | [CH2]CCC[N+](=O)[O-] + [CH2]Cl | 370
methyl: CCCCCC[N+](=O)[O-] | [CH2]C + [CH2]CCC[N+](=O)[O-] | 371
ethyl: CCCCCCC[N+](=O)[O-] | [CH2]CC + [CH2]CCC[N+](=O)[O-] | 372
isopropyl: CC(C)CCCCC[N+](=O)[O-] | [CH2]C(C)C + [CH2]CCC[N+](=O)[O-] | 372
tert-butyl: CC(C)(C)CCCCC[N+](=O)[O-] | [CH2]C(C)(C)C + [CH2]CCC[N+](=O)[O-] | 372
aminomethyl: NCCCCCC[N+](=O)[O-] | [CH2]CN + [CH2]CCC[N+](=O)[O-] | 373
hydroxymethyl: O=[N+]([O-])CCCCCCO | [CH2]CCC[N+](=O)[O-] + [CH2]CO | 373
acetoxy: CC(=O)OCCCCC[N+](=O)[O-] | [CH2]OC(C)=O + [CH2]CCC[N+](=O)[O-] | 374
H: CCCCC[N+](=O)[O-] | [CH3] + [CH2]CCC[N+](=O)[O-] | 375
bromo: O=[N+]([O-])CCCCCBr | [CH2]CCC[N+](=O)[O-] + [CH2]Br | 376
benzyl: O=[N+]([O-])CCCCCCc1ccccc1 | [CH2]CCC[N+](=O)[O-] + [CH2]Cc1ccccc1 | 377
nitro: O=[N+]([O-])CCCCC[N+](=O)[O-] | [CH2][N+](=O)[O-] + [CH2]CCC[N+](=O)[O-] | 379
fluoro: O=[N+]([O-])CCCCCF | [CH2]CCC[N+](=O)[O-] + [CH2]F | 384
trifluoromethyl: O=[N+]([O-])CCCCCC(F)(F)F | [CH2]CCC[N+](=O)[O-] + [CH2]C(F)(F)F | 388
methylsulfonyl: CS(=O)(=O)CCCCC[N+](=O)[O-] | [CH2]S(C)(=O)=O + [CH2]CCC[N+](=O)[O-] | 388